Enthalpies of isomers (calculated, gas phase, 298.15 K, ±0.01 eV):

C9H12O5

isomer: ΔH relative to the lowest isomer listed (eV)
CC(=O)O[C@H]1CC[C@H](OC(C)=O)C1=O: 0.000
CC(=O)O[C@@H]1CC[C@H](OC(C)=O)C1=O: 0.084

C4H8B2O2

CC#CBCB(O)O: 0.000
C#CCBCB(O)O: 0.402

C9H13NO

CN(C)C/C=C/c1ccco1: 0.000
CN(C)C/C=C\c1ccco1: 0.089